Conformers, calculated (isolated molecules, atoms numbered as in the SMILES, hydrogens last, ±0.004 eV):

OCC[SiH2]OCOC(F)(F)F

conformer: shape | energy above the lowest (eV)
1: H12-O1-C2-C3 -179°; O1-C2-C3-Si4 -51°; C2-C3-Si4-O5 81°; C3-Si4-O5-C6 -89°; Si4-O5-C6-O7 -130° | 0.000
2: H12-O1-C2-C3 -178°; O1-C2-C3-Si4 53°; C2-C3-Si4-O5 47°; C3-Si4-O5-C6 -152°; Si4-O5-C6-O7 -65° | 0.010
3: H12-O1-C2-C3 179°; O1-C2-C3-Si4 50°; C2-C3-Si4-O5 -82°; C3-Si4-O5-C6 85°; Si4-O5-C6-O7 135° | 0.019
4: H12-O1-C2-C3 58°; O1-C2-C3-Si4 -71°; C2-C3-Si4-O5 55°; C3-Si4-O5-C6 96°; Si4-O5-C6-O7 -77° | 0.021
5: H12-O1-C2-C3 57°; O1-C2-C3-Si4 177°; C2-C3-Si4-O5 -173°; C3-Si4-O5-C6 -84°; Si4-O5-C6-O7 59° | 0.044

OCC[SiH2]OC[SiH3]

1: H8-O1-C2-C3 55°; O1-C2-C3-Si4 -70°; C2-C3-Si4-O5 42°; C3-Si4-O5-C6 -176°; Si4-O5-C6-Si7 -109°; hydrogen bond O1-H···O5 2.03 Å | 0.000
2: H8-O1-C2-C3 62°; O1-C2-C3-Si4 -65°; C2-C3-Si4-O5 51°; C3-Si4-O5-C6 71°; Si4-O5-C6-Si7 179°; hydrogen bond O1-H···O5 2.20 Å | 0.002
3: H8-O1-C2-C3 -62°; O1-C2-C3-Si4 -176°; C2-C3-Si4-O5 -61°; C3-Si4-O5-C6 178°; Si4-O5-C6-Si7 173° | 0.041
4: H8-O1-C2-C3 60°; O1-C2-C3-Si4 177°; C2-C3-Si4-O5 -58°; C3-Si4-O5-C6 180°; Si4-O5-C6-Si7 -179° | 0.045
5: H8-O1-C2-C3 175°; O1-C2-C3-Si4 -71°; C2-C3-Si4-O5 54°; C3-Si4-O5-C6 56°; Si4-O5-C6-Si7 -171° | 0.061

OCC[SiH2]OCc1ccc(C(F)(F)F)cc1

1: H17-O1-C2-C3 -55°; O1-C2-C3-Si4 70°; C2-C3-Si4-O5 -44°; C3-Si4-O5-C6 174°; Si4-O5-C6-C7 77°; hydrogen bond O1-H···O5 2.03 Å | 0.000
2: H17-O1-C2-C3 60°; O1-C2-C3-Si4 -176°; C2-C3-Si4-O5 61°; C3-Si4-O5-C6 75°; Si4-O5-C6-C7 -71° | 0.014
3: H17-O1-C2-C3 -64°; O1-C2-C3-Si4 64°; C2-C3-Si4-O5 -51°; C3-Si4-O5-C6 -71°; Si4-O5-C6-C7 166°; hydrogen bond O1-H···O5 2.21 Å | 0.016
4: H17-O1-C2-C3 -56°; O1-C2-C3-Si4 70°; C2-C3-Si4-O5 -43°; C3-Si4-O5-C6 175°; Si4-O5-C6-C7 -176°; hydrogen bond O1-H···O5 2.04 Å | 0.018
5: H17-O1-C2-C3 -176°; O1-C2-C3-Si4 -178°; C2-C3-Si4-O5 -66°; C3-Si4-O5-C6 108°; Si4-O5-C6-C7 -77° | 0.039